Computed heats of reaction (isolated molecules, 298.15 K, ±0.03 eV)

| reaction | type | reaction enthalpy (eV) |
| --- | --- | --- |
| CC(=O)CCC(=O)N=[N+]=[N-] + hydrogen, [H][H] ⇌ CC(=O)CCC(N)=O + nitrogen, N#N | reduction of the azide with hydrogen | -3.608 |
| CC(=O)CCC(=O)N=[N+]=[N-] + water, O ⇌ CC(O)(O)CCC(=O)N=[N+]=[N-] | hydration of the carbonyl group | -0.244 |
| CC(=O)CCC(=O)N=[N+]=[N-] + methylamine, CN ⇌ CN=C(C)CCC(=O)N=[N+]=[N-] + water, O | imine formation with methylamine | -0.017 |
| CC(=O)CCC(=O)N=[N+]=[N-] + methane, C ⇌ acetaldehyde, CC=O + CCCC(=O)N=[N+]=[N-] | exchange of groups with methane | 0.473 |